## Conformers (calculated, isolated molecules, atoms numbered as in the SMILES, hydrogens last, machine-learned potential, ±0.004 eV)

### N#C[C@@H]1OC[C@@]2(S(N)(=O)=O)CCC[C@H]2S1

conformer: shape, ΔE (eV)
1: C5-C6-S7-N8 -67°; C6-S7-N8-H19 91°, 0.000
2: C5-C6-S7-N8 -66°; C6-S7-N8-H19 113°, 0.019
3: C5-C6-S7-N8 56°; C6-S7-N8-H19 -120°, 0.048
4: C5-C6-S7-N8 174°; C6-S7-N8-H19 -111°, 0.078
5: C5-C6-S7-N8 -70°; C6-S7-N8-H19 -136°; C2 on C3 equatorial; S7 on C6 axial; C11 on C6 equatorial; C13 on C14 axial, 0.090

### N#C[C@@H]1OC[C@]2(S(N)(=O)=O)CCC[C@H]2S1

1: C5-C6-S7-N8 58°; C6-S7-N8-H19 -62°; C2 on C3 axial; S7 on C6 axial; C11 on C6 equatorial; C13 on C14 equatorial, 0.000
2: C5-C6-S7-N8 54°; C6-S7-N8-H19 -130°; C2 on C3 axial; S7 on C6 axial; C11 on C6 equatorial; C13 on C14 equatorial, 0.128
3: C5-C6-S7-N8 -59°; C6-S7-N8-H19 -117°; C2 on C3 axial; S7 on C6 axial; C11 on C6 equatorial; C13 on C14 equatorial, 0.173
4: C5-C6-S7-N8 -168°; C6-S7-N8-H19 -122°; C2 on C3 axial; S7 on C6 axial; C11 on C6 equatorial; C13 on C14 equatorial, 0.249
5: C5-C6-S7-N8 53°; C6-S7-N8-H19 95°, 0.277

### N#C[C@@H]1OC[C@@H]2CNCC[C@@H]2N1CCc1nn[nH]n1

1: C11-N12-C13-C14 59°; N12-C13-C14-C15 62°; C13-C14-C15-N16 -131°; C2 on C3 axial; C7 on C6 equatorial; C10 on C11 axial; C13 on N12 axial; C5 on C6 axial; N12 on C11 equatorial, 0.000
2: C11-N12-C13-C14 61°; N12-C13-C14-C15 64°; C13-C14-C15-N16 47°; C2 on C3 axial; C7 on C6 equatorial; C10 on C11 axial; C13 on N12 axial; C5 on C6 axial; N12 on C11 equatorial, 0.008
3: C11-N12-C13-C14 -159°; N12-C13-C14-C15 50°; C13-C14-C15-N16 64°; C2 on C3 axial; C7 on C6 equatorial; C10 on C11 axial; C13 on N12 axial; C5 on C6 axial; N12 on C11 equatorial, 0.018
4: C11-N12-C13-C14 -83°; N12-C13-C14-C15 177°; C13-C14-C15-N16 77°; C2 on C3 axial; C7 on C6 equatorial; C10 on C11 axial; C13 on N12 axial; C5 on C6 axial; N12 on C11 equatorial, 0.054
5: C11-N12-C13-C14 -150°; N12-C13-C14-C15 179°; C13-C14-C15-N16 -67°; C2 on C3 axial; C7 on C6 equatorial; C10 on C11 axial; C13 on N12 axial; C5 on C6 axial; N12 on C11 equatorial, 0.061

### N#C[C@@H]1OC[C@@H]2CNCC[C@H]2N1CCc1nn[nH]n1

1: C11-N12-C13-C14 176°; N12-C13-C14-C15 -50°; C13-C14-C15-N16 106°, 0.000
2: C11-N12-C13-C14 178°; N12-C13-C14-C15 89°; C13-C14-C15-N16 -111°, 0.033
3: C11-N12-C13-C14 100°; N12-C13-C14-C15 51°; C13-C14-C15-N16 -130°, 0.037
4: C11-N12-C13-C14 170°; N12-C13-C14-C15 -169°; C13-C14-C15-N16 56°, 0.043
5: C11-N12-C13-C14 -73°; N12-C13-C14-C15 167°; C13-C14-C15-N16 -66°, 0.076

### N#C[C@@H]1OC[C@H]2CNCC[C@H]2N1CCc1nn[nH]n1

1: C11-N12-C13-C14 105°; N12-C13-C14-C15 53°; C13-C14-C15-N16 -134°; C2 on C3 axial; C7 on C6 axial; C10 on C11 equatorial; C13 on N12 equatorial; C5 on C6 equatorial; N12 on C11 axial, 0.000
2: C11-N12-C13-C14 173°; N12-C13-C14-C15 -47°; C13-C14-C15-N16 110°; C2 on C3 axial; C7 on C6 axial; C10 on C11 equatorial; C13 on N12 equatorial; C5 on C6 equatorial; N12 on C11 axial, 0.031
3: C11-N12-C13-C14 155°; N12-C13-C14-C15 -61°; C13-C14-C15-N16 103°; C2 on C3 axial; C7 on C6 axial; C10 on C11 equatorial; C13 on N12 equatorial; C5 on C6 equatorial; N12 on C11 axial, 0.044
4: C11-N12-C13-C14 -178°; N12-C13-C14-C15 93°; C13-C14-C15-N16 71°; C2 on C3 axial; C7 on C6 axial; C10 on C11 equatorial; C13 on N12 equatorial; C5 on C6 equatorial; N12 on C11 axial, 0.088

### N#C[C@@H]1OCC[C@@H]1[N+](=O)[O-]

1: C6-C7-N8-O9 -165°, 0.000
2: C6-C7-N8-O9 163°, 0.008